Conformers (calculated, gas phase, atoms numbered as in the SMILES, hydrogens last, ±0.1 kcal/mol)

CC(=O)N[C@H](Cc1ccc([N+](=O)[O-])cc1)C(=O)O

conformer	shape	ΔE (kcal/mol)
1	C1-C2-N4-C5 178°; C2-N4-C5-C6 -68°; N4-C5-C6-C7 -56°; C5-C6-C7-C8 -88°; C9-C10-N11-O12 0°	0.00
2	C1-C2-N4-C5 -177°; C2-N4-C5-C6 -76°; N4-C5-C6-C7 152°; C5-C6-C7-C8 112°; C9-C10-N11-O12 -180°	1.13
3	C1-C2-N4-C5 170°; C2-N4-C5-C6 -158°; N4-C5-C6-C7 57°; C5-C6-C7-C8 70°; C9-C10-N11-O12 -179°; hydrogen bond O18-H···O3 1.73 Å	1.39
4	C1-C2-N4-C5 -175°; C2-N4-C5-C6 -101°; N4-C5-C6-C7 59°; C5-C6-C7-C8 -94°; C9-C10-N11-O12 -179°	1.39
5	C1-C2-N4-C5 -173°; C2-N4-C5-C6 55°; N4-C5-C6-C7 53°; C5-C6-C7-C8 -101°; C9-C10-N11-O12 179°; hydrogen bond O18-H···O3 1.70 Å	1.79

CC(=O)NC[C@H](Br)C(=O)O

conformer	shape	ΔE (kcal/mol)
1	C1-C2-N4-C5 -179°; C2-N4-C5-C6 78°; N4-C5-C6-Br7 -180°; C5-C6-C8-O9 15°; C6-C8-O10-H18 -178°	0.00
2	C1-C2-N4-C5 -175°; C2-N4-C5-C6 77°; N4-C5-C6-Br7 -179°; C5-C6-C8-O9 15°; C6-C8-O10-H18 -178°	0.04
3	C1-C2-N4-C5 175°; C2-N4-C5-C6 -70°; N4-C5-C6-Br7 -62°; C5-C6-C8-O9 20°; C6-C8-O10-H18 -179°	1.05
4	C1-C2-N4-C5 -178°; C2-N4-C5-C6 78°; N4-C5-C6-Br7 178°; C5-C6-C8-O9 -141°; C6-C8-O10-H18 177°	1.76
5	C1-C2-N4-C5 -173°; C2-N4-C5-C6 90°; N4-C5-C6-Br7 60°; C5-C6-C8-O9 -97°; C6-C8-O10-H18 -174°	2.65

CC(=O)NC[C@H](C#N)C(=O)O

conformer	shape	ΔE (kcal/mol)
1	C1-C2-N4-C5 -176°; C2-N4-C5-C6 73°; N4-C5-C6-C7 -176°; C5-C6-C9-O10 7°; C6-C9-O11-H19 -179°	0.00
2	C1-C2-N4-C5 -177°; C2-N4-C5-C6 75°; N4-C5-C6-C7 -175°; C5-C6-C9-O10 5°; C6-C9-O11-H19 -179°	0.17
3	C1-C2-N4-C5 176°; C2-N4-C5-C6 -69°; N4-C5-C6-C7 -57°; C5-C6-C9-O10 3°; C6-C9-O11-H19 -179°	0.49
4	C1-C2-N4-C5 -170°; C2-N4-C5-C6 89°; N4-C5-C6-C7 60°; C5-C6-C9-O10 95°; C6-C9-O11-H19 170°	0.58
5	C1-C2-N4-C5 173°; C2-N4-C5-C6 -70°; N4-C5-C6-C7 -55°; C5-C6-C9-O10 110°; C6-C9-O11-H19 178°	1.35